Computed geometry of C=CC/C=C\[C@H]1C[C@@H]1c1ccc(Cl)cc1, C14H15Cl (gas phase, Å, at the energy minimum)

Rotational constants (GHz): 0.989, 0.249, 0.207

30
C=CC/C=C\[C@H]1C[C@@H]1c1ccc(Cl)cc1 C14H15Cl
C -0.1910 1.5671 -2.7085
C 1.1357 1.6620 -2.6333
C 1.9094 2.2811 -1.4982
C 1.0639 2.9634 -0.4637
C 0.5235 2.3669 0.6034
C 0.6484 0.9410 0.9460
C 0.5587 0.5081 2.3912
C -0.5715 0.2065 1.4549
C -0.8302 -1.1902 1.0047
C -0.8900 -1.4980 -0.3547
C -1.1584 -2.7921 -0.7844
C -1.3679 -3.7876 0.1600
Cl -1.6966 -5.4058 -0.3658
C -1.3121 -3.5101 1.5188
C -1.0418 -2.2106 1.9312
H -0.8274 1.9528 -1.9236
H -0.6655 1.1041 -3.5617
H 1.7378 1.2614 -3.4417
H 2.5261 1.5046 -1.0380
H 2.6153 3.0002 -1.9195
H 0.8555 4.0145 -0.6203
H -0.0847 2.9622 1.2777
H 1.3007 0.3485 0.3197
H 1.1846 -0.3172 2.6975
H 0.4148 1.2802 3.1326
H -1.4558 0.8221 1.5716
H -0.7143 -0.7176 -1.0841
H -1.2003 -3.0310 -1.8367
H -1.4749 -4.3004 2.2365
H -0.9917 -1.9860 2.9884